Calculated reaction enthalpies from bond strengths (gas phase, 298.15 K, bond dissociation enthalpies in kJ/mol, ±3 kJ/mol)

CCc1cccc(OCC(=O)OC)c1 + hydrogen bromide (Br) -> bromomethane (CBr) + COC(=O)COc1cccc(C)c1
Broken: C-C in CCc1cccc(OCC(=O)OC)c1 324.7, Br-H in hydrogen bromide (Br) 364.7
Formed: C-Br in bromomethane (CBr) 293.5, C-H in COC(=O)COc1cccc(C)c1 374.3
ΔH = 689.4 - 667.8 = 21.6 kJ/mol